# Heats of reaction, calculated (gas phase, 298.15 K, ±0.8 kcal/mol)

reaction,type,ΔH (kcal/mol),Gibbs energy of reaction (kcal/mol)
COCC(=O)CCO + C (methane) → CC(=O)CCO + COC (dimethyl ether),exchange of groups with methane,3.1,1.4
CN(C(F)F)C(C)(c1ccco1)[N+](=O)[O-] + C (methane) → CC (ethane) + CN(C(F)F)C(c1ccco1)[N+](=O)[O-],exchange of groups with methane,5.3,3.2
NCc1ccc(S)c(C(F)(F)F)c1 + ClCl (chlorine) → NCc1ccc(S)c(C(F)(F)F)c1Cl + Cl (hydrogen chloride),chlorination of the aromatic ring,-21.0,-19.2